# Isomers (calculated, gas phase, 298.15 K, machine-learned potential, ±1 kJ/mol)

## C7H11N5O2S

{"isomer": "NN[C@@H]1CCC[C@H]1OC(=O)c1nnsn1", "enthalpy_above_the_lowest_of_these_kj_per_mol": 3.6}
{"isomer": "NN[C@@H]1CCC[C@@H]1OC(=O)c1nnsn1", "enthalpy_above_the_lowest_of_these_kj_per_mol": 0.0}

## C14H22N4O2SSi

{"isomer": "C[Si](C)(C)[C@@H]1CC[C@H](NS(=O)(=O)c2nc3ccncc3[nH]2)C1", "enthalpy_above_the_lowest_of_these_kj_per_mol": 1.7}
{"isomer": "C[Si](C)(C)[C@@H]1CC[C@@H](NS(=O)(=O)c2nc3ccncc3[nH]2)C1", "enthalpy_above_the_lowest_of_these_kj_per_mol": 0.0}

## C10H18

{"isomer": "CC(C)[C@@H]1CC[C@@H]1C1CC1", "enthalpy_above_the_lowest_of_these_kj_per_mol": 6.0}
{"isomer": "CC(C)[C@@H]1CC[C@H]1C1CC1", "enthalpy_above_the_lowest_of_these_kj_per_mol": 0.0}